Distorted molecules, calculated positions (Å), relaxed positions (Å), forces (eV/Å, ±0.009) and work on the way back, half of force times distance (eV). Atoms in the order of the SMILES, hydrogens last

**C=CCN/C=C\c1ccc([N+](=O)[O-])cc1**

atom x y z x0 y0 z0 Fx Fy Fz work
C1 -0.287 -3.336 -0.130 -0.377 -3.412 -0.014 -3.692 -4.604 0.740 0.384
C2 -1.604 -3.442 -0.557 -1.586 -3.469 -0.566 3.633 3.094 0.514 -0.011
C3 -2.415 -2.349 -1.105 -2.333 -2.291 -1.128 2.477 2.179 -0.727 0.173
N4 -1.711 -1.059 -1.078 -1.657 -1.014 -1.019 0.754 2.290 4.405 0.202
C5 -0.588 -0.726 -1.847 -0.616 -0.756 -1.881 -6.239 -6.416 -2.131 0.220
C6 0.401 0.015 -1.740 0.407 0.110 -1.721 4.702 6.292 4.283 0.354
C7 0.755 0.972 -0.511 0.673 0.955 -0.564 -2.324 -2.424 -2.839 0.191
C8 2.068 1.223 -0.316 2.001 1.298 -0.261 -1.337 4.932 6.086 0.397
C9 2.381 2.277 0.961 2.316 2.085 0.832 -6.495 -5.224 -5.709 1.081
C10 1.216 2.626 1.629 1.283 2.548 1.636 2.162 -0.932 -1.215 0.105
N11 1.580 3.425 2.736 1.604 3.379 2.796 -4.529 0.572 3.812 0.047
O12 2.728 3.613 3.016 2.781 3.628 3.009 0.767 0.790 0.319 0.025
O13 0.557 3.742 3.495 0.674 3.774 3.487 2.851 -0.133 -1.637 0.171
C14 -0.159 2.236 1.398 -0.043 2.261 1.359 5.240 -1.482 -3.855 0.361
C15 -0.374 1.465 0.248 -0.342 1.469 0.259 0.817 1.408 2.157 0.028
H16 0.179 -2.441 0.086 0.175 -2.484 0.055 0.985 1.568 0.050 -0.036
H17 0.062 -4.331 0.356 0.097 -4.302 0.378 0.014 2.014 -1.086 0.018
H18 -2.145 -4.267 -0.715 -2.105 -4.420 -0.628 -1.101 -3.952 0.133 0.286
H19 -2.622 -2.514 -2.139 -2.551 -2.464 -2.185 -0.360 -0.455 -0.863 -0.004
H20 -3.332 -2.181 -0.612 -3.302 -2.211 -0.633 -1.112 -0.107 0.683 -0.022
H21 -1.550 -0.762 0.008 -1.508 -0.713 -0.069 -0.553 -0.844 -3.463 0.101
H22 -0.594 -1.319 -2.789 -0.661 -1.332 -2.797 -0.296 0.393 0.477 0.005
H23 1.006 0.144 -2.568 1.137 0.137 -2.517 1.315 0.058 -1.309 0.053
H24 2.836 0.984 -0.936 2.796 0.927 -0.895 1.912 -0.989 -1.554 -0.042
H25 3.354 2.405 1.088 3.335 2.341 1.072 3.666 1.234 1.189 -0.084
H26 -0.741 2.730 2.027 -0.819 2.666 1.990 -3.387 1.490 2.259 0.043
H27 -1.423 1.396 0.011 -1.379 1.297 0.007 0.129 -0.748 -0.720 0.041

Sum of the work: 4.084 eV. Energy above the relaxed shape: 4.425 eV

**O=C(Cc1cccs1)[C@@H](O)CF**

atom x y z x0 y0 z0 Fx Fy Fz work
O1 -2.466 1.269 0.249 -2.420 1.321 0.292 4.154 -1.880 -0.180 0.043
C2 -1.231 0.919 0.140 -1.251 1.009 0.205 -2.583 3.188 1.923 0.232
C3 -0.399 0.349 1.356 -0.502 0.367 1.351 -5.666 0.240 0.076 0.294
C4 0.048 -0.967 1.037 -0.006 -1.000 0.988 0.402 -2.718 -0.579 0.048
C5 1.311 -1.319 0.740 1.269 -1.381 0.674 -0.239 -3.502 -1.870 0.175
C6 1.334 -2.851 0.241 1.364 -2.757 0.328 0.515 4.309 2.222 0.307
C7 0.091 -3.408 0.478 0.157 -3.392 0.382 4.826 -4.126 -2.980 0.269
S8 -1.052 -2.359 0.817 -1.096 -2.325 0.851 -3.116 3.458 1.821 0.158
C9 -0.549 1.379 -1.140 -0.521 1.269 -1.108 1.431 -3.436 -0.210 0.206
O10 -1.483 1.667 -2.054 -1.427 1.728 -2.073 -2.913 1.844 -1.215 -0.014
C11 0.601 2.381 -1.122 0.553 2.341 -0.955 -4.826 -0.241 13.575 1.254
F12 1.551 1.851 -0.159 1.617 1.869 -0.198 0.199 0.040 -2.100 0.048
H13 0.348 0.991 1.647 0.360 0.988 1.596 1.878 1.451 0.260 0.002
H14 -1.168 0.325 2.206 -1.175 0.341 2.205 0.987 0.073 -1.060 -0.002
H15 2.079 -0.554 0.667 2.101 -0.693 0.683 0.210 -0.541 0.063 0.040
H16 2.324 -3.176 -0.070 2.283 -3.253 0.057 -0.658 -0.837 0.042 0.048
H17 -0.045 -4.508 0.168 -0.061 -4.427 0.178 -0.381 1.996 0.770 0.088
H18 -0.092 0.453 -1.553 -0.046 0.340 -1.434 0.340 0.002 0.529 0.039
H19 -2.343 1.849 -1.576 -2.272 1.824 -1.610 1.289 -0.241 -0.513 0.057
H20 0.842 2.551 -2.007 0.924 2.600 -1.944 3.148 1.905 -7.374 -0.057
H21 0.188 3.229 -0.330 0.151 3.230 -0.469 1.000 -0.985 -3.200 0.203

Sum of the work: 3.440 eV. Energy above the relaxed shape: 3.469 eV

**O=C(O)Cc1cccc(CCl)c1**

atom x y z x0 y0 z0 Fx Fy Fz work
O1 3.070 1.221 -1.015 3.036 1.238 -1.035 -0.161 0.123 -0.075 0.005
C2 2.619 1.199 0.111 2.577 1.262 0.076 -2.780 1.735 -3.643 0.177
O3 3.256 0.732 1.084 3.233 0.778 1.150 2.399 -1.588 3.750 0.060
C4 1.203 1.679 0.484 1.213 1.787 0.445 0.222 3.792 -1.424 0.234
C5 0.175 0.533 0.380 0.212 0.657 0.459 3.027 2.923 1.622 0.301
C6 -0.066 -0.077 1.554 -0.126 0.017 1.647 -2.509 -0.039 5.785 0.342
C7 -1.183 -1.022 1.783 -1.031 -1.040 1.643 4.122 5.574 -9.531 0.930
C8 -1.574 -1.423 0.522 -1.603 -1.462 0.451 -2.768 -0.544 -1.333 0.098
C9 -1.324 -0.792 -0.752 -1.269 -0.833 -0.747 1.031 -1.250 1.521 0.058
C10 -1.880 -1.225 -2.030 -1.894 -1.270 -2.030 -2.647 -1.744 2.346 0.058
Cl11 -3.392 -0.357 -2.290 -3.497 -0.487 -2.267 -1.098 0.176 -0.198 0.044
C12 -0.357 0.153 -0.805 -0.362 0.222 -0.735 -0.166 0.850 -1.544 -0.024
H13 4.133 0.468 0.765 4.068 0.422 0.821 -0.161 -0.056 0.033 0.007
H14 0.948 2.645 -0.293 0.938 2.529 -0.300 0.602 -3.009 1.718 0.165
H15 1.288 2.294 1.471 1.262 2.257 1.425 -0.517 -1.822 -1.314 0.071
H16 0.314 0.368 2.587 0.323 0.344 2.576 -0.135 -0.842 -2.560 0.024
H17 -1.110 -1.581 2.526 -1.292 -1.529 2.571 -0.497 -4.572 6.741 0.078
H18 -2.323 -2.193 0.436 -2.316 -2.275 0.447 -0.158 -0.508 0.093 0.021
H19 -2.040 -2.287 -2.137 -2.080 -2.339 -2.047 -0.502 -0.347 0.514 0.042
H20 -1.363 -1.007 -2.846 -1.291 -0.991 -2.887 2.859 1.394 -3.046 0.177
H21 -0.063 0.641 -1.747 -0.097 0.713 -1.663 -0.160 -0.246 0.544 0.017

Sum of the work: 2.883 eV. Energy above the relaxed shape: 3.098 eV